Relaxed molecules: calculated positions (pm); atoms in the order of the SMILES, hydrogens last

C#CCC(=O)CCC=O

Angles: C1–C2–C3 178°, C2–C3–C4 113°, C3–C4–O5 121°, C3–C4–C6 117°, O5–C4–C6 122°, C4–C6–C7 111°, C6–C7–C8 111°, C7–C8–O9 123°

17
C#CCC(=O)CCC=O
C -179.3 -219.4 194.6
C -106.2 -205.6 99.9
C -15.3 -186.3 -12.7
C 70.0 -61.2 0.6
O 188.5 -64.1 -23.4
C 0.1 66.2 42.9
C 66.4 187.5 -19.2
C 52.4 187.1 -168.8
O -5.1 100.2 -230.1
H -244.0 -233.0 277.8
H -73.1 -174.2 -104.8
H 50.7 -271.7 -25.0
H 4.8 71.1 152.0
H -105.2 60.6 16.0
H 173.2 189.9 3.8
H 24.0 280.8 18.7
H 98.1 272.0 -222.2

CN(C)[C@H]1NC(=O)[C@H]1C(=O)O

Angles: C1–N2–C3 110°, C1–N2–C4 109°, C3–N2–C4 111°, N2–C4–N5 114°, N2–C4–C8 116°, N5–C4–C8 88°, C4–N5–C6 95°, N5–C6–O7 133°, N5–C6–C8 91°, O7–C6–C8 136°, C4–C8–C6 85°, C4–C8–C9 122°, C6–C8–C9 114°, C8–C9–O10 121°, C8–C9–O11 117°, O10–C9–O11 123°

21
CN(C)[C@H]1NC(=O)[C@H]1C(=O)O
C 25.1 137.9 139.2
N -39.5 82.4 20.4
C -176.8 129.9 10.2
C -34.3 -62.5 26.8
N -97.7 -129.1 -85.9
C 13.8 -202.2 -121.4
O 31.2 -290.0 -200.2
C 100.3 -128.9 -15.7
C 213.9 -47.7 -75.6
O 325.7 -91.1 -78.2
O 181.3 69.9 -129.6
H -28.0 109.6 231.0
H 127.8 102.3 145.8
H 26.8 246.3 131.7
H -176.5 238.6 6.2
H -222.1 92.5 -81.4
H -237.4 98.4 96.1
H -70.5 -98.6 124.2
H -194.4 -153.2 -100.2
H 141.9 -197.8 57.1
H 89.7 93.0 -100.8

COC[C@H]1C[C@@H]1S

Angles: C1–O2–C3 111°, O2–C3–C4 109°, C3–C4–C5 119°, C3–C4–C6 118°, C5–C4–C6 60°, C4–C5–C6 60°, C4–C6–C5 60°, C4–C6–S7 120°, C5–C6–S7 117°

17
COC[C@H]1C[C@@H]1S
C 164.3 -112.2 195.0
O 50.6 -51.6 138.0
C 82.3 13.6 17.0
C -40.1 81.6 -35.1
C -55.9 99.5 -183.2
C -140.4 -1.1 -109.9
S -314.0 34.7 -96.6
H 132.6 -161.3 286.5
H 240.9 -37.7 218.6
H 207.7 -186.4 127.3
H 162.5 86.6 33.9
H 119.0 -59.1 -56.6
H -80.6 159.6 27.9
H -104.5 189.4 -217.8
H 21.7 61.0 -247.9
H -115.5 -105.2 -124.6
H -330.9 -11.4 27.9